# Conformers, calculated (gas phase, atoms numbered as in the SMILES, hydrogens last, ±0.1 kcal/mol)

## O/N=C\[C@@]1(S)CCN[C@]1(F)CCCC1CCCC1

{"conformer": "1", "shape": "H19-O1-N2-C3 180°; N2-C3-C4-S5 -71°; C3-C4-S5-H21 63°; N8-C9-C11-C12 57°; C9-C11-C12-C13 175°", "energy_above_the_lowest_kcal_per_mol": 0.00}
{"conformer": "2", "shape": "H19-O1-N2-C3 179°; N2-C3-C4-S5 64°; C3-C4-S5-H21 -53°; N8-C9-C11-C12 56°; C9-C11-C12-C13 172°", "energy_above_the_lowest_kcal_per_mol": 1.95}
{"conformer": "3", "shape": "H19-O1-N2-C3 -178°; N2-C3-C4-S5 57°; C3-C4-S5-H21 -54°; N8-C9-C11-C12 47°; C9-C11-C12-C13 64°", "energy_above_the_lowest_kcal_per_mol": 2.43}
{"conformer": "4", "shape": "H19-O1-N2-C3 -178°; N2-C3-C4-S5 52°; C3-C4-S5-H21 -56°; N8-C9-C11-C12 69°; C9-C11-C12-C13 -71°", "energy_above_the_lowest_kcal_per_mol": 3.04}

## CS[C@@H]1[C@@H]2CC[C@@H]2CC[C@H]1C(=O)Nc1cccc2ccccc12

{"conformer": "1", "shape": "C1-S2-C3-C4 -144°; C9-C10-C11-O12 43°; C10-C11-N13-C14 -173°; C11-N13-C14-C15 -39°", "energy_above_the_lowest_kcal_per_mol": 0.00}
{"conformer": "2", "shape": "C1-S2-C3-C4 -124°; C9-C10-C11-O12 86°; C10-C11-N13-C14 4°; C11-N13-C14-C15 101°", "energy_above_the_lowest_kcal_per_mol": 2.13}
{"conformer": "3", "shape": "C1-S2-C3-C4 -66°; C9-C10-C11-O12 59°; C10-C11-N13-C14 -177°; C11-N13-C14-C15 12°", "energy_above_the_lowest_kcal_per_mol": 2.25}
{"conformer": "4", "shape": "C1-S2-C3-C4 -79°; C9-C10-C11-O12 6°; C10-C11-N13-C14 -176°; C11-N13-C14-C15 -14°", "energy_above_the_lowest_kcal_per_mol": 2.41}

## CS[C@@H]1[C@@H]2CC[C@H]2CC[C@H]1C(=O)Nc1cccc2ccccc12

{"conformer": "1", "shape": "C1-S2-C3-C4 -84°; C9-C10-C11-O12 6°; C10-C11-N13-C14 -175°; C11-N13-C14-C15 -18°", "energy_above_the_lowest_kcal_per_mol": 0.00}
{"conformer": "2", "shape": "C1-S2-C3-C4 -84°; C9-C10-C11-O12 4°; C10-C11-N13-C14 -177°; C11-N13-C14-C15 3°", "energy_above_the_lowest_kcal_per_mol": 0.12}
{"conformer": "3", "shape": "C1-S2-C3-C4 -158°; C9-C10-C11-O12 29°; C10-C11-N13-C14 3°; C11-N13-C14-C15 75°; S2 on C3 axial; C5 on C4 equatorial; C6 on C7 equatorial; C11 on C10 axial", "energy_above_the_lowest_kcal_per_mol": 0.43}
{"conformer": "4", "shape": "C1-S2-C3-C4 -86°; C9-C10-C11-O12 121°; C10-C11-N13-C14 -179°; C11-N13-C14-C15 -12°; S2 on C3 axial; C5 on C4 equatorial; C6 on C7 equatorial; C11 on C10 axial", "energy_above_the_lowest_kcal_per_mol": 1.38}
{"conformer": "5", "shape": "C1-S2-C3-C4 -79°; C9-C10-C11-O12 63°; C10-C11-N13-C14 180°; C11-N13-C14-C15 -25°", "energy_above_the_lowest_kcal_per_mol": 1.70}